**Enthalpies of homolysis (calculated, gas phase, 298.15 K, from a machine-learned potential, ±2 kJ/mol)**

O=C(O)C=CF

| bond | radicals formed | enthalpy of homolysis (kJ/mol) |
| --- | --- | --- |
| C-C | O=[C]O + [CH]=CF | 451 |
| C-O | O=[C]C=CF + [OH] | 454 |
| O-H | [O]C(=O)C=CF + [H] | 463 |
| C-H | O=C(O)C=[C]F + [H] | 477 |
| C-H | O=C(O)[C]=CF + [H] | 485 |
| C-F | [CH]=CC(=O)O + [F] | 523 |

O=C(O)C=COc1ccccc1

| bond | radicals formed | enthalpy of homolysis (kJ/mol) |
| --- | --- | --- |
| C-O | [O]C=CC(=O)O + [c]1ccccc1 | 341 |
| C-O | [CH]=CC(=O)O + [O]c1ccccc1 | 346 |
| C-O | O=[C]C=COc1ccccc1 + [OH] | 452 |
| C-C | O=[C]O + [CH]=COc1ccccc1 | 457 |
| O-H | [O]C(=O)C=COc1ccccc1 + [H] | 459 |
| C-H | O=C(O)C=[C]Oc1ccccc1 + [H] | 465 |
| C-H | O=C(O)C=COc1c[c]ccc1 + [H] | 473 |
| C-H | O=C(O)C=COc1[c]cccc1 + [H] | 474 |
| C-H | O=C(O)C=COc1cc[c]cc1 + [H] | 475 |
| C-H | O=C(O)[C]=COc1ccccc1 + [H] | 482 |